## Computed geometry (gas phase, Å, at the energy minimum)

19
C7H9ClN2
C 1.230 -1.344 -0.167
Cl 1.076 -2.652 -1.293
H -0.055 2.601 -0.157
H -2.747 -0.700 -1.648
C 0.388 -0.239 -0.275
H 3.038 -0.575 2.373
H -1.294 1.768 0.770
C 0.595 0.746 0.699
H -2.353 -0.382 0.043
C -0.229 1.998 0.735
C -1.978 -0.811 -0.886
H 0.043 2.577 1.611
N 2.169 -1.486 0.751
H -0.873 0.927 -1.526
H -1.811 -1.875 -0.721
C 2.273 -0.479 1.615
C -0.682 -0.126 -1.320
H -0.326 -0.573 -2.247
N 1.538 0.627 1.643

Structure: CCc1c(C)ncnc1Cl

28
C10H14N2OS
C 1.623 1.474 0.279
C 1.972 -0.713 1.251
H -0.944 -0.585 -0.502
S -1.293 4.604 -2.111
C -1.983 2.974 -2.485
C -1.011 -2.822 0.548
H -1.242 -2.614 -0.494
H 2.069 -3.381 1.689
N 0.370 -2.494 0.842
C -1.486 1.770 -1.688
H 3.307 0.937 1.477
H -1.157 -3.885 0.714
H -1.738 2.790 -3.531
H 1.947 2.493 0.118
H 0.877 -2.833 2.879
H -1.875 4.751 -0.915
O -2.138 0.742 -1.722
H -3.066 2.987 -2.405
C 0.423 1.020 -0.270
C -0.009 -0.285 -0.067
H 2.589 -1.361 1.852
H -1.719 -2.267 1.174
C 1.003 -3.274 1.883
H 0.076 2.875 -1.099
C 2.380 0.597 1.037
N -0.317 1.948 -1.027
C 0.774 -1.178 0.685
H 0.568 -4.269 1.887

Structure: CN(C)c1cccc(NC(=O)CS)c1

11
C2H4FNO3
C -0.139 1.222 0.299
H 0.429 -2.862 0.223
H 1.263 -0.165 -0.639
O -1.237 1.472 0.710
O 0.930 2.014 0.450
H -1.315 -1.043 0.354
N -0.306 -1.128 0.283
C 0.197 -0.046 -0.474
O -0.053 -2.339 -0.421
F -0.402 0.080 -1.720
H 0.633 2.794 0.936

Structure: O=C(O)[C@H](F)NO

24
C9H8N4O3
H 2.272 3.797 -0.588
H 0.045 -1.087 3.305
N 0.384 2.996 -0.521
O 0.233 -2.458 1.485
H 3.435 1.670 -0.034
H -1.409 2.017 -0.398
C 1.708 2.890 -0.417
N -1.491 -2.062 -1.612
C 2.358 1.700 -0.107
C -2.147 -0.259 0.434
C -0.339 1.892 -0.311
C -0.662 -0.583 0.227
C -0.170 -1.327 1.469
H -2.256 0.448 1.252
H -2.577 0.157 -0.473
N 0.394 -2.722 -2.483
O 0.673 -1.851 -1.392
H -2.693 -1.170 0.668
C 1.596 0.564 0.104
C 0.209 0.652 0.004
C -0.525 -1.517 -0.941
N -0.846 -2.813 -2.571
H 2.073 -0.379 0.340
O -0.265 -0.554 2.562

Structure: C[C@](C(=O)O)(c1cccnc1)c1nnno1

26
C9H6F6N2O3
F 0.954 -2.964 0.288
C -1.338 2.498 -1.007
C -1.586 1.510 -0.031
H 1.094 -0.557 1.125
C 1.708 -2.020 -0.265
F -0.448 -1.633 2.600
O 1.670 1.738 -0.240
N -0.153 -0.502 -0.526
H 3.094 0.357 0.135
O -0.072 0.010 -1.851
C 2.180 0.442 -0.447
N -2.623 0.751 1.787
H 1.072 1.948 -0.963
H -0.319 -0.747 -2.391
C -1.112 3.366 -1.813
C 1.194 -0.622 0.043
H -0.923 4.133 -2.524
F -1.919 -2.479 1.274
O -2.521 1.797 0.908
F 2.954 -2.170 0.198
H 2.423 0.268 -1.494
C -1.680 -1.460 2.099
F -2.539 -1.525 3.103
C -1.778 -0.154 1.369
F 1.740 -2.254 -1.585
C -1.070 0.268 0.208

Structure: C#Cc1onc(C(F)(F)F)c1N(O)[C@H](CO)C(F)(F)F

31
C11H19Br
H -0.953 0.043 -2.670
H 1.365 0.783 -2.223
H -0.552 -0.358 2.841
H 1.106 1.444 2.811
H -0.034 -2.777 -2.009
H 1.721 -0.720 -1.407
Br -0.355 -2.902 2.065
H 1.365 -0.421 1.233
C 0.333 -0.355 0.868
C 1.006 1.899 0.035
C 0.331 0.584 -0.354
C 0.120 1.633 2.377
H 0.262 -0.914 -3.487
C -0.072 -1.776 0.470
H -1.605 -2.261 -2.577
H 0.785 3.487 1.487
C -0.157 -0.688 -2.504
H -0.482 2.103 3.156
C -0.768 -1.968 -1.940
C -0.496 0.296 1.974
H -0.718 0.829 -0.565
H -1.521 0.449 1.620
C -1.252 -1.907 -0.489
C 0.911 -0.020 -1.637
H 2.046 1.702 0.316
H 1.031 2.562 -0.832
H 0.788 -2.269 0.022
H -0.725 2.870 0.839
C 0.269 2.573 1.187
H -1.961 -1.090 -0.338
H -1.786 -2.830 -0.271

Structure: Br[C@H]1CCCC[C@@H]2CCCC[C@H]21